Reaction enthalpies from bond strengths (calculated, gas phase, 298.15 K, bond dissociation enthalpies in kJ/mol, machine-learned potential, ±2 kJ/mol)

CC(=O)CC(=O)NCN(C)C + F → CC(=O)CF + CN(C)CNC=O: ΔH 88.0 kJ/mol
  broken: C-C in CC(=O)CC(=O)NCN(C)C 345.0, F-H in F 570.3
  formed: C-F in CC(=O)CF 438.0, C-H in CN(C)CNC=O 389.3